# Bond strengths (computed, isolated molecules, 298.15 K, machine-learned potential, ±0.4 kcal/mol)

## OCc1nnn[nH]1

| bond | radicals formed | bond dissociation enthalpy (kcal/mol) |
| --- | --- | --- |
| C-O | hydroxyl radical, [OH] + [CH2]c1nnn[nH]1 | 85.1 |
| C-C | [CH2]O + [c]1nnn[nH]1 | 110.5 |
| O-H | [O]Cc1nnn[nH]1 + hydrogen atom, [H] | 106.3 |
| C-H | O[CH]c1nnn[nH]1 + hydrogen atom, [H] | 86.4 |
| N-H | OCC1=NN=N[N]1 + hydrogen atom, [H] | 110.7 |

## N#CCC1CN1

| bond | radicals formed | bond dissociation enthalpy (kcal/mol) |
| --- | --- | --- |
| C-C | [C]#N + [CH2]C1CN1 | 117.6 |
| C-C | [CH2]C#N + [CH]1CN1 | 89.7 |
| C-H | N#C[CH]C1CN1 + hydrogen atom, [H] | 90.3 |
| C-H | N#CC[C]1CN1 + hydrogen atom, [H] | 104.0 |
| C-H | N#CCC1[CH]N1 + hydrogen atom, [H] | 105.2 |
| N-H | N#CCC1C[N]1 + hydrogen atom, [H] | 95.8 |

## CP(CNC(CNc1cccnc1)c1ncc[nH]1)C1CCCS1

| bond | radicals formed | bond dissociation enthalpy (kcal/mol) |
| --- | --- | --- |
| C-P | methyl radical, [CH3] + c1cncc(NCC(NC[P]C2CCCS2)c2ncc[nH]2)c1 | 75.1 |
| C-P | C[P]C1CCCS1 + [CH2]NC(CNc1cccnc1)c1ncc[nH]1 | 67.5 |
| C-N | [CH2]P(C)C1CCCS1 + [NH]C(CNc1cccnc1)c1ncc[nH]1 | 80.5 |
| C-N | CP(C[NH])C1CCCS1 + [CH](CNc1cccnc1)c1ncc[nH]1 | 74.1 |
| C-C | CP(CN[CH]c1ncc[nH]1)C1CCCS1 + [CH2]Nc1cccnc1 | 71.7 |
| C-N | [CH2]C(NCP(C)C1CCCS1)c1ncc[nH]1 + [NH]c1cccnc1 | 76.1 |
| C-N | CP(CNC(C[NH])c1ncc[nH]1)C1CCCS1 + [c]1cccnc1 | 103.1 |
| C-C | CP(CN[CH]CNc1cccnc1)C1CCCS1 + [c]1ncc[nH]1 | 106.4 |
| C-P | C[P]CNC(CNc1cccnc1)c1ncc[nH]1 + [CH]1CCCS1 | 67.9 |
| C-H | [CH2]P(CNC(CNc1cccnc1)c1ncc[nH]1)C1CCCS1 + hydrogen atom, [H] | 97.8 |
| C-H | CP([CH]NC(CNc1cccnc1)c1ncc[nH]1)C1CCCS1 + hydrogen atom, [H] | 87.6 |
| N-H | CP(C[N]C(CNc1cccnc1)c1ncc[nH]1)C1CCCS1 + hydrogen atom, [H] | 92.7 |
| C-H | CP(CN[C](CNc1cccnc1)c1ncc[nH]1)C1CCCS1 + hydrogen atom, [H] | 84.5 |
| C-H | CP(CNC([CH]Nc1cccnc1)c1ncc[nH]1)C1CCCS1 + hydrogen atom, [H] | 90.4 |
| N-H | CP(CNC(C[N]c1cccnc1)c1ncc[nH]1)C1CCCS1 + hydrogen atom, [H] | 90.6 |
| C-H | CP(CNC(CNc1[c]ccnc1)c1ncc[nH]1)C1CCCS1 + hydrogen atom, [H] | 113.0 |
| C-H | CP(CNC(CNc1c[c]cnc1)c1ncc[nH]1)C1CCCS1 + hydrogen atom, [H] | 112.9 |
| C-H | CP(CNC(CNc1cc[c]nc1)c1ncc[nH]1)C1CCCS1 + hydrogen atom, [H] | 108.3 |
| C-H | CP(CNC(CNc1[c]nccc1)c1ncc[nH]1)C1CCCS1 + hydrogen atom, [H] | 106.2 |
| C-H | CP(CNC(CNc1cccnc1)c1n[c]c[nH]1)C1CCCS1 + hydrogen atom, [H] | 117.8 |
| C-H | CP(CNC(CNc1cccnc1)c1nc[c][nH]1)C1CCCS1 + hydrogen atom, [H] | 120.3 |
| N-H | CP(CNC(CNc1cccnc1)C1=NC=C[N]1)C1CCCS1 + hydrogen atom, [H] | 98.0 |
| C-H | CP(CNC(CNc1cccnc1)c1ncc[nH]1)[C]1CCCS1 + hydrogen atom, [H] | 86.7 |
| C-H | CP(CNC(CNc1cccnc1)c1ncc[nH]1)C1[CH]CCS1 + hydrogen atom, [H] | 99.2 |
| C-H | CP(CNC(CNc1cccnc1)c1ncc[nH]1)C1C[CH]CS1 + hydrogen atom, [H] | 99.4 |
| C-H | CP(CNC(CNc1cccnc1)c1ncc[nH]1)C1CC[CH]S1 + hydrogen atom, [H] | 93.4 |

## CC(=O)Nc1ccc(S(C)(=O)=O)cn1

| bond | radicals formed | bond dissociation enthalpy (kcal/mol) |
| --- | --- | --- |
| C-C | methyl radical, [CH3] + CS(=O)(=O)c1ccc(N[C]=O)nc1 | 89.5 |
| C-N | acetyl radical, C[C]=O + CS(=O)(=O)c1ccc([NH])nc1 | 89.2 |
| C-N | CC([NH])=O + CS(=O)(=O)c1cc[c]nc1 | 112.3 |
| C-S | CC(=O)Nc1cc[c]cn1 + C[S](=O)=O | 83.8 |
| C-S | CC(=O)Nc1ccc([S](=O)=O)cn1 + methyl radical, [CH3] | 72.1 |
| C-H | [CH2]C(=O)Nc1ccc(S(C)(=O)=O)cn1 + hydrogen atom, [H] | 97.9 |
| N-H | CC(=O)[N]c1ccc(S(C)(=O)=O)cn1 + hydrogen atom, [H] | 104.3 |
| C-H | CC(=O)Nc1[c]cc(S(C)(=O)=O)cn1 + hydrogen atom, [H] | 114.5 |
| C-H | CC(=O)Nc1c[c]c(S(C)(=O)=O)cn1 + hydrogen atom, [H] | 114.0 |
| C-H | [CH2]S(=O)(=O)c1ccc(NC(C)=O)nc1 + hydrogen atom, [H] | 104.1 |
| C-H | CC(=O)Nc1ccc(S(C)(=O)=O)[c]n1 + hydrogen atom, [H] | 109.3 |

## C#CCO[SiH3]

| bond | radicals formed | bond dissociation enthalpy (kcal/mol) |
| --- | --- | --- |
| C-C | [C]#C + [CH2]O[SiH3] | 119.5 |
| C-O | C#C[CH2] + [O][SiH3] | 82.0 |
| O-Si | C#CC[O] + [SiH3] | 112.6 |
| C-H | [C]#CCO[SiH3] + hydrogen atom, [H] | 133.4 |
| C-H | C#C[CH]O[SiH3] + hydrogen atom, [H] | 84.1 |
| Si-H | C#CCO[SiH2] + hydrogen atom, [H] | 92.9 |

## NCOCO

| bond | radicals formed | bond dissociation enthalpy (kcal/mol) |
| --- | --- | --- |
| C-N | amino radical, [NH2] + [CH2]OCO | 88.7 |
| C-O | [CH2]N + [O]CO | 82.8 |
| C-O | NC[O] + [CH2]O | 88.7 |
| C-O | [CH2]OCN + hydroxyl radical, [OH] | 97.2 |
| N-H | [NH]COCO + hydrogen atom, [H] | 102.1 |
| C-H | N[CH]OCO + hydrogen atom, [H] | 95.1 |
| C-H | NCO[CH]O + hydrogen atom, [H] | 95.8 |
| O-H | NCOC[O] + hydrogen atom, [H] | 105.0 |

## NCC1CCNCC1N

| bond | radicals formed | bond dissociation enthalpy (kcal/mol) |
| --- | --- | --- |
| C-N | amino radical, [NH2] + [CH2]C1CCNCC1N | 85.3 |
| C-C | [CH2]N + NC1[CH]CCNC1 | 82.1 |
| C-N | NCC1[CH]CNCC1 + amino radical, [NH2] | 87.3 |
| N-H | [NH]CC1CCNCC1N + hydrogen atom, [H] | 98.6 |
| C-H | N[CH]C1CCNCC1N + hydrogen atom, [H] | 90.3 |
| C-H | NC[C]1CCNCC1N + hydrogen atom, [H] | 97.3 |
| C-H | NCC1[CH]CNCC1N + hydrogen atom, [H] | 99.2 |
| C-H | NCC1C[CH]NCC1N + hydrogen atom, [H] | 91.4 |
| N-H | NCC1CC[N]CC1N + hydrogen atom, [H] | 94.3 |
| C-H | NCC1CCN[CH]C1N + hydrogen atom, [H] | 91.3 |
| C-H | NCC1CCNC[C]1N + hydrogen atom, [H] | 93.1 |
| N-H | [NH]C1CNCCC1CN + hydrogen atom, [H] | 100.5 |

## C#Cc1ncccn1

| bond | radicals formed | bond dissociation enthalpy (kcal/mol) |
| --- | --- | --- |
| C-C | [C]#C + [c]1ncccn1 | 132.9 |
| C-H | [C]#Cc1ncccn1 + hydrogen atom, [H] | 133.9 |
| C-H | C#Cc1n[c]ccn1 + hydrogen atom, [H] | 106.8 |
| C-H | C#Cc1nc[c]cn1 + hydrogen atom, [H] | 114.7 |